**Computed geometry and vibrations (isolated molecules, Å, at the energy minimum)**

CCc1cnc2c(n1)[C@@H](C/C=N/O)C[C@H]2[C@H](N)OC1CSC1, C15H22N4O2S:

Frequencies (harmonic, cm-1): 18, 20, 33, 37, 51, 61, 72, 99, 99, 122, 137, 152, 189, 201, 214, 226, 243, 278, 313, 330, 335, 352, 388, 397, 413, 438, 451, 463, 486, 504, 539, 573, 578, 609, 625, 656, 700, 704, 709, 747, 761, 797, 826, 832, 857, 883, 904, 923, 925, 945, 966, 972, 984, 998, 1002, 1019, 1031, 1046, 1068, 1083, 1089, 1095, 1101, 1120, 1135, 1144, 1162, 1180, 1192, 1193, 1206, 1229, 1233, 1240, 1266, 1269, 1278, 1285, 1303, 1308, 1319, 1336, 1340, 1357, 1361, 1380, 1388, 1410, 1411, 1423, 1438, 1448, 1475, 1479, 1486, 1491, 1500, 1501, 1505, 1517, 1594, 1622, 1663, 1702, 3006, 3013, 3013, 3033, 3042, 3046, 3050, 3055, 3072, 3077, 3094, 3094, 3115, 3121, 3130, 3142, 3150, 3151, 3178, 3497, 3608, 3847
Zero-point energy: 963.5 kJ/mol
Entropy at 298.15 K (vibrations below 60 cm^-1 counted as 60): 651.6 J/(mol K)
Rotational constants (GHz): 0.351, 0.134, 0.121

44
C15H22N4O2S
C -2.6953 1.0436 -2.7368
C 0.6270 -2.5979 -0.3094
H -0.3028 1.3827 3.6553
C 1.7713 0.9073 -0.5656
H -4.3722 1.7284 -5.0791
N 3.5371 0.3002 0.9711
N -0.9716 -1.3147 -1.5281
S 1.3998 1.1470 5.3907
C 2.4319 1.1901 0.7749
H 2.8183 2.2157 0.7878
N -3.2182 1.8001 -3.6175
H -2.8938 -0.0238 -2.7227
C -0.3429 1.1145 -1.8266
H -3.2910 -2.5579 -0.6626
H -0.9903 -4.5694 -0.8641
C -1.5023 -3.6562 -1.1688
H 4.0312 0.4900 1.8303
C 2.2139 0.3051 3.9795
O -4.0421 1.0559 -4.4802
C -0.1486 -0.2954 -1.3345
C 0.6516 1.8945 -0.9438
H 3.2786 0.1286 4.1050
O 1.3857 1.1095 1.7499
H 2.5541 2.2255 3.0310
H -3.4685 -4.3106 -0.5346
H -2.1479 1.4584 -0.7243
H -2.5752 -3.4198 0.7003
H 1.0298 2.7879 -1.4377
C 1.0527 -0.4156 -0.6302
H -1.7619 2.7294 -1.8872
H 3.2220 -0.6628 0.9573
C 1.7794 1.4509 3.0499
H -0.0215 1.1601 -2.8728
N 1.4621 -1.5669 -0.1176
H 1.6976 -0.6191 3.7267
C -1.7714 1.6499 -1.7329
H 2.5658 0.9179 -1.3161
H 0.9298 -3.5515 0.1034
C 0.6118 1.9103 3.9189
H -1.7433 -3.7524 -2.2280
C -0.5775 -2.4881 -1.0003
C -2.7887 -3.4772 -0.3667
H 0.4358 2.9795 3.9843
H 0.1398 2.1961 -0.0282

CCc1cnc2c(n1)[C@@H](C/C=N\O)C[C@@H]2[C@@H](N)OC1CSC1, C15H22N4O2S:

Frequencies (harmonic, cm-1): 28, 33, 42, 44, 71, 74, 84, 103, 118, 123, 132, 154, 171, 197, 222, 227, 253, 297, 312, 338, 352, 364, 384, 413, 425, 441, 462, 486, 504, 523, 536, 543, 605, 654, 672, 680, 704, 712, 738, 765, 784, 796, 828, 837, 858, 879, 885, 895, 914, 918, 924, 953, 966, 978, 985, 1009, 1027, 1029, 1051, 1079, 1092, 1095, 1102, 1119, 1126, 1134, 1155, 1182, 1187, 1201, 1208, 1219, 1234, 1241, 1264, 1273, 1296, 1299, 1316, 1323, 1324, 1340, 1354, 1356, 1365, 1375, 1387, 1392, 1409, 1410, 1424, 1428, 1474, 1481, 1483, 1490, 1497, 1499, 1504, 1517, 1599, 1622, 1668, 1698, 3010, 3028, 3034, 3041, 3050, 3050, 3080, 3082, 3093, 3093, 3098, 3102, 3118, 3120, 3130, 3152, 3156, 3176, 3178, 3498, 3596, 3797
Zero-point energy: 965.5 kJ/mol
Entropy at 298.15 K (vibrations below 60 cm^-1 counted as 60): 640.7 J/(mol K)
Rotational constants (GHz): 0.366, 0.188, 0.155

44
C15H22N4O2S
O -0.6104 0.2137 -1.9936
C -0.3556 1.6283 -1.9839
S -3.7611 -1.4981 -2.5171
C 1.2664 1.1009 -0.1386
H -3.1107 0.7507 3.0489
N 1.6454 -0.7588 1.3177
H -0.7897 2.3379 1.3531
N -3.5441 -0.6536 1.7400
N 0.6071 2.0563 -2.9512
H 4.7524 -2.0688 3.5065
H 3.1191 -1.3963 3.5604
O -2.9472 -1.6323 0.9279
H -3.6895 -1.9640 0.4128
C -0.9350 1.6620 0.5061
H 4.4937 -0.3488 3.2045
H -0.9054 -1.1943 2.5497
H -1.3001 2.1446 -2.1805
H -1.0947 -0.4682 0.2460
H -1.7528 0.1734 -3.7210
C -3.1235 0.1535 -2.0385
C 0.1215 1.9799 -0.5733
H 4.3823 0.3089 -0.3158
C -1.1783 -0.1584 2.3436
C 3.3468 0.2728 -0.0031
H -1.9533 1.7995 0.1449
C 4.0793 -1.3448 3.0505
H 0.4073 3.0307 -0.5812
H -1.5980 -2.2575 -3.5105
H 3.5135 -2.6442 1.4307
C 2.9338 -0.6745 0.9291
C -2.6698 -0.0020 2.4073
C 0.8330 0.1292 0.7727
N 2.5194 1.1763 -0.5555
H 0.3560 1.7531 -3.8816
C -1.9401 -1.6983 -2.6457
C 3.8983 -1.6323 1.5623
H -3.0511 0.2283 -0.9557
H 1.5245 1.6908 -2.7245
H -1.5315 -2.1135 -1.7268
H 4.8569 -1.5746 1.0459
C -0.6520 0.2185 0.9640
H -0.7185 0.4666 3.1102
C -1.7643 -0.1825 -2.6851
H -3.6800 0.9900 -2.4517